**Reaction enthalpies from bond strengths, calculated (gas phase, 298.15 K, bond dissociation enthalpies in kJ/mol, from a machine-learned potential, ±2 kJ/mol)**

COC(=O)C=C=CC#N + C → CC#N + C=C=CC(=O)OC; broken C-C in COC(=O)C=C=CC#N 445, C-H in C 438; formed C-C in CC#N 512, C-H in C=C=CC(=O)OC 374; ΔH 883 - 886 = -3 kJ/mol

COC(=O)C=C=CC(=O)O + C → CO + COC(=O)C=C=CC=O; broken O-C in COC(=O)C=C=CC(=O)O 456, C-H in C 438; formed O-C in CO 384, C-H in COC(=O)C=C=CC=O 384; ΔH 894 - 768 = 126 kJ/mol

COCC=C=CC(F)(F)F + ClCl → COC(Cl)C=C=CC(F)(F)F + Cl; broken C-H in COCC=C=CC(F)(F)F 346, Cl-Cl in ClCl 242; formed C-Cl in COC(Cl)C=C=CC(F)(F)F 292, H-Cl in Cl 431; ΔH 588 - 723 = -135 kJ/mol